# Computed electron affinities of radicals (gas phase, 298.15 K, ±0.02 eV)

radical: anion; electron affinity (eV)
[CH2]C(=O)ON1CC(F)CC1=O: [CH2-]C(=O)ON1CC(F)CC1=O; 2.388
CC(=O)ON1CC(F)[CH]C1=O: CC(=O)ON1CC(F)[CH-]C1=O; 2.807
[CH2]C(=O)ON1CC(S)CC1=O: [CH2-]C(=O)ON1CC(S)CC1=O; 2.446
CC(=O)ON1CC([S])CC1=O: CC(=O)ON1CC([S-])CC1=O; 2.778
CC(=O)ON1CC(S)[CH]C1=O: CC(=O)ON1CC(S)[CH-]C1=O; 2.564
[CH2]C(=O)ON1CC(c2ccccc2)CC1=O: [CH2-]C(=O)ON1CC(c2ccccc2)CC1=O; 2.403
CC(=O)ON1CC(c2ccccc2)[CH]C1=O: CC(=O)ON1CC(c2ccccc2)[CH-]C1=O; 2.429
CC(C)(C)C1[CH]C(=O)N(C(C)(C)C)C1: CC(C)(C)C1[CH-]C(=O)N(C(C)(C)C)C1; 1.594
CC(C)(C)C1[CH]C(=O)N(C(N)=O)C1: CC(C)(C)C1[CH-]C(=O)N(C(N)=O)C1; 2.218
CC(C)(C)C1CC(=O)N(C([NH])=O)C1: CC(C)(C)C1CC(=O)N(C([NH-])=O)C1; 2.999
CC(C)(C)C1[CH]C(=O)N(C=O)C1: CC(C)(C)C1[CH-]C(=O)N(C=O)C1; 2.314
CC(C)(C)C1[CH]C(=O)N(CO)C1: CC(C)(C)C1[CH-]C(=O)N(CO)C1; 1.881
CC(C)(C)C1CC(=O)N(C[O])C1: CC(C)(C)C1CC(=O)N(C[O-])C1; 2.558
CC(C)(C)C1[CH]C(=O)N(Cc2ccccc2)C1: CC(C)(C)C1[CH-]C(=O)N(Cc2ccccc2)C1; 1.673